**Reaction enthalpies from bond strengths (computed, isolated molecules, 298.15 K, bond dissociation enthalpies in kJ/mol, from a machine-learned potential, ±1.8 kJ/mol)**

[O-][N+]#CCO + O (water) → [O-][N+]#CC(O)O + [H][H] (hydrogen): ΔH 57 kJ/mol
  broken: C-H in [O-][N+]#CCO 347, O-H in O (water) 496
  formed: C-O in [O-][N+]#CC(O)O 351, H-H in [H][H] (hydrogen) 435